Reaction energies, computed (isolated molecules, 298.15 K, ±3 kJ/mol)

reaction,type,heat of reaction (kJ/mol),Gibbs energy of reaction (kJ/mol),log10 K
CC(=O)COC(=O)C(O)F + O (water) = CC(O)(O)COC(=O)C(O)F,hydration of the carbonyl group,-30.5,21.3,-3.7
CC(=O)COC(=O)C(O)F + O (water) = CC(=O)CO + O=C(O)C(O)F,hydrolysis of the C(=O)-O bond,5.1,-1.7,0.3
CC(=O)COC(=O)C(O)F + ClCl (chlorine) = O=C(CCl)COC(=O)C(O)F + Cl (hydrogen chloride),chlorination of a saturated carbon,-101.6,-97.7,17.1
CC(=O)COC(=O)C(O)F + C (methane) = CC (ethane) + O=CCOC(=O)C(O)F,exchange of groups with methane,45.8,43.9,-7.7
CCC(C)(C)CC=O + OO (hydrogen peroxide) = CCC(C)(C)CC(=O)O + O (water),oxidation of the C(=O)-H group with hydrogen peroxide,-372.2,-365.9,64.1
CCC(C)(C)CC=O + ClCl (chlorine) = CC(Cl)C(C)(C)CC=O + Cl (hydrogen chloride),chlorination of a saturated carbon,-133.0,-128.8,22.6
CCC(C)(C)CC=O + C (methane) = CC (ethane) + CCC(C)CC=O,exchange of groups with methane,15.8,9.7,-1.7
CCC(C)(C)CC=O + CN (methylamine) = CCC(C)(C)CC=NC + O (water),imine formation with methylamine,-19.9,-15.6,2.7
C=C(C)C(CC=O)(OC)OC + O (water) = COC(CC=O)(OC)C(C)CO,addition of water to the C=C bond,-19.6,28.3,-5.0
C=C(C)C(CC=O)(OC)OC + NO (hydroxylamine) = C=C(C)C(CC=NO)(OC)OC + O (water),oxime formation,-51.9,-44.6,7.8
C=C(C)C(CC=O)(OC)OC + C (methane) = C=C(C)C(OC)OC + CCC=O (propanal),exchange of groups with methane,20.6,8.6,-1.5
C=C(C)C(CC=O)(OC)OC + O (water) = C=C(C)C(CC(O)O)(OC)OC,hydration of the carbonyl group,-23.4,28.0,-4.9
CSc1ccoc1CN + ClCl (chlorine) = CSc1cc(Cl)oc1CN + Cl (hydrogen chloride),chlorination of the aromatic ring,-111.3,-109.6,19.2
CSc1ccoc1CN + C (methane) = CN (methylamine) + CSc1ccoc1C,exchange of groups with methane,15.1,7.0,-1.2
CSc1ccoc1CN + ClCl (chlorine) = NCc1occc1SCCl + Cl (hydrogen chloride),chlorination of a saturated carbon,-119.6,-114.1,20.0
CSc1ccoc1CN + O[N+](=O)[O-] (nitric acid) = CSc1c([N+](=O)[O-])coc1CN + O (water),nitration of the aromatic ring with nitric acid,-108.8,-101.3,17.8
CN(C)c1cccc(OCO)c1 + ClCl (chlorine) = CN(C)c1cccc(OC(O)Cl)c1 + Cl (hydrogen chloride),chlorination of a saturated carbon,-133.3,-130.0,22.8
CN(C)c1cccc(OCO)c1 + ClCl (chlorine) = CN(CCl)c1cccc(OCO)c1 + Cl (hydrogen chloride),chlorination of a saturated carbon,-140.2,-137.0,24.0
CN(C)c1cccc(OCO)c1 + O[N+](=O)[O-] (nitric acid) = CN(C)c1cc(OCO)cc([N+](=O)[O-])c1 + O (water),nitration of the aromatic ring with nitric acid,-132.5,-126.8,22.2
CN(C)c1cccc(OCO)c1 + ClCl (chlorine) = CN(C)c1cccc(OCO)c1Cl + Cl (hydrogen chloride),chlorination of the aromatic ring,-105.8,-100.5,17.6